Computed bond lengths and angles (isolated molecules, atoms numbered as in the SMILES, hydrogens last):

O/N=C\c1n[nH]c2ccc3c(c12)CCSCC3:

bond	length (Å)
O1-N2	1.367
N2=C3	1.289
C3-C4	1.458
C4:N5	1.330
N5:N6	1.342
N6:C7	1.359
C7:C8	1.396
C8:C9	1.376
C9:C10	1.414
C10:C11	1.390
C11:C12	1.415
C11-C13	1.505
C13-C14	1.532
C14-S15	1.806
S15-C16	1.806
C16-C17	1.534
C12:C4	1.443
C12:C7	1.408
C17-C10	1.508

angle	value (degrees)
O1-N2-C3	118.2
N2-C3-C4	129.1
C3-C4-N5	119.6
C3-C4-C12	130.3
N5-C4-C12	110.0
C4-N5-N6	107.1
N5-N6-C7	112.1
N6-C7-C8	130.2
N6-C7-C12	106.8
C8-C7-C12	123.0
C7-C8-C9	116.2
C8-C9-C10	122.8
C9-C10-C11	120.7
C9-C10-C17	118.0

O/N=C/c1nc(/C(O)=C/OC(F)(F)F)ns1:

bond	length (Å)
O1-N2	1.381
N2=C3	1.277
C3-C4	1.453
C4:N5	1.308
N5:C6	1.367
C6-C7	1.459
C7-O8	1.351
C7=C9	1.336
C9-O10	1.378
O10-C11	1.348
C11-F12	1.333
C11-F13	1.335
C11-F14	1.316
C6:N15	1.316
N15:S16	1.647
S16:C4	1.719

angle	value (degrees)
O1-N2-C3	111.1
N2-C3-C4	117.7
C3-C4-N5	122.9
C3-C4-S16	124.6
N5-C4-S16	112.5
C4-N5-C6	108.1
N5-C6-C7	122.2
N5-C6-N15	119.3
C7-C6-N15	118.5
C6-C7-O8	117.0
C6-C7-C9	120.7
O8-C7-C9	122.3
C7-C9-O10	119.1
C9-O10-C11	115.2

O/N=C\c1nc(/C(O)=C\OC(F)(F)F)ns1:

bond	length (Å)
O1-N2	1.390
N2=C3	1.280
C3-C4	1.455
C4:N5	1.315
N5:C6	1.359
C6-C7	1.468
C7-O8	1.356
C7=C9	1.337
C9-O10	1.384
O10-C11	1.347
C11-F12	1.337
C11-F13	1.331
C11-F14	1.318
C6:N15	1.323
N15:S16	1.635
S16:C4	1.718

angle	value (degrees)
O1-N2-C3	110.9
N2-C3-C4	127.1
C3-C4-N5	120.6
C3-C4-S16	127.4
N5-C4-S16	112.0
C4-N5-C6	108.5
N5-C6-C7	124.4
N5-C6-N15	118.8
C7-C6-N15	116.7
C6-C7-O8	115.0
C6-C7-C9	126.8
O8-C7-C9	118.2
C7-C9-O10	121.4
C9-O10-C11	115.2

O/N=C/c1nc(/C=C/[C@]23CCCCC[C@@H]2CCOCC3)co1:

bond	length (Å)
O1-N2	1.390
N2=C3	1.277
C3-C4	1.448
C4:N5	1.295
N5:C6	1.393
C6-C7	1.453
C7=C8	1.338
C8-C9	1.506
C9-C10	1.552
C10-C11	1.532
C11-C12	1.525
C12-C13	1.522
C13-C14	1.528
C14-C15	1.539
C15-C16	1.536
C16-C17	1.524
C17-O18	1.417
O18-C19	1.413
C19-C20	1.523
C6:C21	1.358
C21:O22	1.366
O22:C4	1.349
C15-C9	1.556
C20-C9	1.539

angle	value (degrees)
O1-N2-C3	110.2
N2-C3-C4	120.1
C3-C4-N5	125.1
C3-C4-O22	120.1
N5-C4-O22	114.8
C4-N5-C6	104.5
N5-C6-C7	123.1
N5-C6-C21	108.0
C7-C6-C21	128.9
C6-C7-C8	122.8
C7-C8-C9	126.8
C8-C9-C10	104.9
C8-C9-C15	110.2
C8-C9-C20	113.8

O/N=C/c1nc(/C=C\[C@]23CCCCC[C@@H]2CCOCC3)co1:

bond	length (Å)
O1-N2	1.389
N2=C3	1.277
C3-C4	1.448
C4:N5	1.296
N5:C6	1.393
C6-C7	1.453
C7=C8	1.343
C8-C9	1.514
C9-C10	1.551
C10-C11	1.531
C11-C12	1.528
C12-C13	1.529
C13-C14	1.531
C14-C15	1.538
C15-C16	1.534
C16-C17	1.519
C17-O18	1.413
O18-C19	1.415
C19-C20	1.522
C6:C21	1.361
C21:O22	1.362
O22:C4	1.348
C15-C9	1.557
C20-C9	1.549

angle	value (degrees)
O1-N2-C3	110.2
N2-C3-C4	120.0
C3-C4-N5	125.2
C3-C4-O22	120.1
N5-C4-O22	114.7
C4-N5-C6	104.8
N5-C6-C7	127.5
N5-C6-C21	107.5
C7-C6-C21	124.9
C6-C7-C8	132.4
C7-C8-C9	132.3
C8-C9-C10	110.2
C8-C9-C15	109.4
C8-C9-C20	112.8

O/N=C\c1nc(/C=C/[C@]23CCCCC[C@@H]2CCOCC3)co1:

bond	length (Å)
O1-N2	1.361
N2=C3	1.290
C3-C4	1.446
C4:N5	1.300
N5:C6	1.393
C6-C7	1.452
C7=C8	1.338
C8-C9	1.505
C9-C10	1.552
C10-C11	1.532
C11-C12	1.524
C12-C13	1.522
C13-C14	1.528
C14-C15	1.539
C15-C16	1.536
C16-C17	1.524
C17-O18	1.417
O18-C19	1.413
C19-C20	1.522
C6:C21	1.357
C21:O22	1.368
O22:C4	1.349
C15-C9	1.556
C20-C9	1.540

angle	value (degrees)
O1-N2-C3	117.7
N2-C3-C4	125.9
C3-C4-N5	127.5
C3-C4-O22	118.4
N5-C4-O22	114.1
C4-N5-C6	105.2
N5-C6-C7	123.2
N5-C6-C21	107.6
C7-C6-C21	129.2
C6-C7-C8	122.9
C7-C8-C9	126.8
C8-C9-C10	104.8
C8-C9-C15	110.2
C8-C9-C20	113.8